Enthalpies of isomers of C6H9FO2S (calculated, gas phase, 298.15 K, from a machine-learned potential, ±0.8 kJ/mol)

isomer,ΔH relative to the lowest isomer listed (kJ/mol)
CS[C@H](O)/C=C\C(=O)CF,11.5
CS[C@H](O)/C=C/C(=O)CF,0.0